Calculated positions (Å) and forces (meV/Å, ±9), a distorted molecule. Atoms in the order of the SMILES, hydrogens last

## OCC[C@H]1C=C(O)C1

Energy above the relaxed shape: 8244 meV

atom x y z Fx Fy Fz
O1 -2.796 -0.191 1.140 11163 -7670 -4447
C2 -1.338 0.592 1.394 -8399 544 -6784
C3 -0.158 -0.098 1.179 1692 -2973 -1749
C4 0.101 -0.528 -0.239 -3469 -3930 1000
C5 0.029 0.331 -1.451 2156 3694 924
C6 1.377 0.008 -1.652 -266 -1534 41
O7 2.316 0.258 -2.611 -760 501 419
C8 1.494 -1.231 -0.501 -15830 7627 -15430
H9 -3.284 0.344 1.511 -8120 8383 5899
H10 -1.241 1.148 2.145 -320 2917 7873
H11 -1.806 1.555 0.827 2353 -2011 -667
H12 0.567 0.557 1.469 2381 2003 895
H13 -0.049 -0.943 1.905 -301 345 -724
H14 -0.779 -1.222 -0.388 953 -236 152
H15 -0.658 1.393 -1.564 2097 -3451 -151
H16 1.987 1.046 -3.069 304 -229 -129
H17 1.422 -2.057 -0.918 -448 -7564 -3544
H18 2.017 -1.097 0.100 14816 3583 16424